**Electron affinities of radicals, calculated (gas phase, 298.15 K, machine-learned potential, ±2 kJ/mol)**

radical,anion,electron affinity (kJ/mol)
O=C([CH]c1ccc(Cl)cc1)C(O)[SiH3],O=C([CH-]c1ccc(Cl)cc1)C(O)[SiH3],261
O=C(Cc1ccc(Cl)cc1)[C](O)[SiH3],O=C(Cc1ccc(Cl)cc1)[C-](O)[SiH3],210